Calculated isomers (gas phase, 298.15 K)

C6H10N2O4 (±0.9 kJ/mol):

isomer,relative enthalpy (kJ/mol)
COC(=O)C/C=C\CN[N+](=O)[O-],0
COC(=O)C/C=C/CN[N+](=O)[O-],5

C7H14NPS (±1.9 kJ/mol):

isomer,relative enthalpy (kJ/mol)
CP(C)[C@H]1C[C@@H]2SCN[C@H]12,0
C=C[C@H](N/C=C\S)P(C)C,49

C7H14N2O2 (±2 kJ/mol):

isomer,relative enthalpy (kJ/mol)
CC(=O)CC[C@H](CN)C(N)=O,0
CN(C)[C@H](CC=O)CC(N)=O,88

C8H9ClN2 (±0.9 kJ/mol):

isomer,relative enthalpy (kJ/mol)
N[N@]1C[C@H]1c1ccc(Cl)cc1,0
N[N@]1C[C@@H]1c1ccc(Cl)cc1,14

C9H9F2NS (±2 kJ/mol):

isomer,relative enthalpy (kJ/mol)
Nc1ccc(C(=S)CC(F)F)cc1,0
C#CCc1[nH]c(SC)cc1C(F)F,172

C7H11NO3 (±0.9 kJ/mol):

isomer,relative enthalpy (kJ/mol)
CC(=O)NC/C=C/C(=O)CO,0
CC(=O)NC/C=C\C(=O)CO,1

C10H14BrClO2S (±1 kJ/mol):

isomer,relative enthalpy (kJ/mol)
CC(=O)[C@]12CC[C@](Cl)(Br)C[C@H]1S[C@H](O)C2,0
CC(=O)[C@]12CC[C@@](Cl)(Br)C[C@H]1S[C@H](O)C2,1
CC(=O)[C@]12CC[C@](Cl)(Br)C[C@@H]1S[C@H](O)C2,22
CC(=O)[C@]12CC[C@](Cl)(Br)C[C@@H]1S[C@@H](O)C2,29

C9H14O4 (±1 kJ/mol):

isomer,relative enthalpy (kJ/mol)
CC(=O)CCC(=O)C[C@H](O)[C@H]1CO1,0
CC(=O)CCC(=O)C[C@H](O)[C@@H]1CO1,3